Conformers, calculated (isolated molecules, atoms numbered as in the SMILES, hydrogens last, machine-learned potential, ±0.1 kcal/mol)

CCCC(=O)Nc1cccc(-c2ccccc2)c1:

conformer,shape,energy above the lowest (kcal/mol)
1,C1-C2-C3-C4 -66°; C2-C3-C4-O5 -41°; C3-C4-N6-C7 179°; C4-N6-C7-C8 173°; C10-C11-C12-C13 37°,0.00
2,C1-C2-C3-C4 -67°; C2-C3-C4-O5 -38°; C3-C4-N6-C7 176°; C4-N6-C7-C8 -170°; C10-C11-C12-C13 -37°,0.01
3,C1-C2-C3-C4 -69°; C2-C3-C4-O5 -24°; C3-C4-N6-C7 174°; C4-N6-C7-C8 10°; C10-C11-C12-C13 -39°,0.29
4,C1-C2-C3-C4 180°; C2-C3-C4-O5 9°; C3-C4-N6-C7 -176°; C4-N6-C7-C8 170°; C10-C11-C12-C13 36°,0.54

CCCC(=O)Nc1cccc(C(=O)O)c1:

conformer,shape,energy above the lowest (kcal/mol)
1,C1-C2-C3-C4 -66°; C2-C3-C4-O5 -43°; C3-C4-N6-C7 177°; C4-N6-C7-C8 1°; C10-C11-C12-O13 179°,0.00
2,C1-C2-C3-C4 -179°; C2-C3-C4-O5 0°; C3-C4-N6-C7 180°; C4-N6-C7-C8 0°; C10-C11-C12-O13 179°,0.49
3,C1-C2-C3-C4 180°; C2-C3-C4-O5 0°; C3-C4-N6-C7 -180°; C4-N6-C7-C8 0°; C10-C11-C12-O13 1°,0.85
4,C1-C2-C3-C4 60°; C2-C3-C4-O5 -105°; C3-C4-N6-C7 -178°; C4-N6-C7-C8 -1°; C10-C11-C12-O13 179°,0.86